## Calculated electron affinities of radicals (gas phase, 298.15 K, machine-learned potential, ±0.5 kcal/mol)

radical	anion	electron affinity (kcal/mol)
C=CN1CCC(C[NH])CC1=O	C=CN1CCC(C[NH-])CC1=O	28.6
C=CN1CCC(CN)[CH]C1=O	C=CN1CCC(CN)[CH-]C1=O	44.0